Enthalpies of isomers, calculated (gas phase, 298.15 K)

C8H5F3N2O (±0.6 kcal/mol)

| isomer | enthalpy above the lowest of these (kcal/mol) |
| --- | --- |
| Oc1nc2ccc(C(F)(F)F)cc2[nH]1 | 0.0 |
| Oc1ccc2nc(C(F)(F)F)[nH]c2c1 | 10.7 |
| N#CCc1cccnc1OC(F)(F)F | 22.4 |
| N#CCc1ncccc1OC(F)(F)F | 28.1 |
| FC(F)(F)c1cc(-c2ccco2)n[nH]1 | 42.7 |
| CC#Cc1nccc(OC(F)(F)F)n1 | 55.3 |

C6H9F2NO (±0.2 kcal/mol)

| isomer | enthalpy above the lowest of these (kcal/mol) |
| --- | --- |
| OCC/N=C/C=C/C(F)F | 0.0 |
| OCC/N=C/C=C\C(F)F | 3.3 |
| OCC/N=C\C=C\C(F)F | 3.6 |
| OCC/N=C\C=C/C(F)F | 5.9 |

C8H11ClO (±0.2 kcal/mol)

| isomer | enthalpy above the lowest of these (kcal/mol) |
| --- | --- |
| C=CC[C@@H](C=O)/C=C/CCl | 0.0 |
| C=CC[C@@H](C=O)/C=C\CCl | 1.2 |

C15H14O3 (±0.3 kcal/mol)

| isomer | enthalpy above the lowest of these (kcal/mol) |
| --- | --- |
| Cc1ccc(/C(O)=C/C(=O)Cc2ccco2)cc1 | 0.0 |
| Cc1ccc(/C(O)=C\C(=O)Cc2ccco2)cc1 | 13.8 |

C13H16N2O3 (±0.8 kcal/mol)

| isomer | enthalpy above the lowest of these (kcal/mol) |
| --- | --- |
| NC(=O)C[C@@H](Cc1ccccc1)C(=O)NCC=O | 0.0 |
| COc1ccc([C@@H]2C(=O)NC(=O)[C@H]2N(C)C)cc1 | 22.2 |
| O=CN(Cc1ccc([N+](=O)[O-])cc1)CC1CCC1 | 97.4 |
| N=C(CC1CCC1)OCc1ccc([N+](=O)[O-])cc1 | 106.2 |
| CO/C(CC1CC1)=N/Cc1ccc([N+](=O)[O-])cc1 | 115.6 |

C10H19NO (±0.2 kcal/mol)

| isomer | enthalpy above the lowest of these (kcal/mol) |
| --- | --- |
| C1CCC[C@@H]2OCNC[C@H]2CC1 | 0.0 |
| C1CCC[C@@H]2OCNC[C@@H]2CC1 | 2.9 |

C9H16S2 (±0.2 kcal/mol)

| isomer | enthalpy above the lowest of these (kcal/mol) |
| --- | --- |
| C1CC[C@@H]2CCS[C@H]2CSC1 | 0.0 |
| C1CC[C@@H]2CCS[C@@H]2CSC1 | 3.6 |

C12H10F3N3O3 (±0.9 kcal/mol)

| isomer | enthalpy above the lowest of these (kcal/mol) |
| --- | --- |
| CCOc1cc(C(F)(F)F)c2nnncc2c1C(=O)OC | 0.0 |
| COC(=O)c1ccc(COc2nn[nH]c2F)cc1C(F)F | 2.4 |